Calculated geometry (gas phase, Å, at the energy minimum):

28
C11H16S
C 1.7797 0.5231 0.3299
C 1.0775 0.5616 -1.0237
H -0.8057 -0.9007 -2.7201
H -0.6559 -2.1787 0.2661
H -0.0382 1.1709 2.8461
H 2.5620 1.8273 -1.9402
H 1.6170 1.4922 0.8097
H 0.2910 -0.0434 -3.8324
H -0.0034 0.5589 -0.8614
H 0.2803 -1.8104 -3.7853
C -2.0781 0.5735 2.5654
H -2.4696 1.3460 3.2126
C 1.4807 1.8013 -1.8066
C -1.0568 -1.4097 0.9141
H 1.8437 -0.4991 2.2131
S 1.4653 -0.9676 -1.9270
H 1.5485 -1.5592 0.8434
C -2.9448 -0.3213 1.9455
H 2.8574 0.4287 0.1706
C 0.1789 -0.9098 -3.1847
C 1.3015 -0.5877 1.2700
H 1.1750 2.6999 -1.2677
C -0.1789 -0.5180 1.5290
H 1.0170 1.8270 -2.7912
C -0.7077 0.4737 2.3570
H -4.0106 -0.2469 2.1082
H -3.0959 -2.0171 0.6390
C -2.4299 -1.3146 1.1207
SMILES: CS[C@H](C)CCc1ccccc1

43
C16H20BrN3O2S
C -1.9309 -1.3096 0.4499
H -3.8307 -1.7577 -1.6618
H -0.9785 0.5151 0.0103
H -4.9007 0.0511 0.5305
H -1.0365 0.4385 -2.4102
H 2.8491 -1.0340 3.0435
C -1.6764 -0.2540 -1.8581
H -5.1130 -0.5747 -1.7201
C 2.1713 0.3035 0.5551
H 0.3637 3.2858 -2.4141
C 2.6556 0.8073 1.9129
N 0.0440 3.2602 0.8255
H -1.3793 -1.5713 1.3500
N 1.3095 1.8549 -1.2387
C -4.2270 -0.7263 0.1870
S 1.2301 1.6516 2.6741
H 4.2320 0.0593 3.1929
C -4.1135 -0.7590 -1.3273
C 0.5124 2.9377 -1.4021
H 3.8595 -2.0330 1.2204
Br -5.1681 -2.4022 0.7528
H -3.1796 1.1980 -1.2997
H -1.6468 -1.2056 -2.4006
H 5.1798 -0.8790 1.2276
H -2.2463 -2.2384 -0.0337
N -0.1315 3.6100 -0.4665
C 0.8488 2.2478 1.0605
C -1.0663 -0.4626 -0.4750
H 4.1056 0.5523 -0.3527
C 1.4673 1.5061 0.0135
C -3.1122 0.2651 -1.8649
C 4.0962 -0.9715 1.2382
H 0.2306 -2.1731 -0.7674
C 0.3320 -1.0964 -0.6201
O 1.0686 -1.5810 1.5932
O -3.0626 -0.5601 0.8864
C 3.4723 -0.3222 2.5148
H 3.3310 -0.9506 -0.8402
H 3.3523 1.6201 1.6820
C 1.1623 -0.8688 0.6207
H -3.3827 0.5018 -2.8946
H 0.8306 -0.6669 -1.4894
C 3.4782 -0.2682 -0.0044
SMILES: O=C(C[C@H]1CCC[C@@H](Br)OC1)[C@]12CCC[C@@H]1Sc1nncnc12